Enthalpies of homolysis (calculated, isolated molecules, 298.15 K, ±0.6 kcal/mol)

CCc1c[nH]c2cc(C(F)(F)F)ccc12:

bond: radicals formed; enthalpy of homolysis (kcal/mol)
- C-C: [CH3] + [CH2]c1c[nH]c2cc(C(F)(F)F)ccc12; 77.3
- C-C: [CH2]C + FC(F)(F)c1ccc2[c]c[nH]c2c1; 109.7
- C-C: CCc1c[nH]c2c[c]ccc12 + F[C](F)F; 111.9
- C-F: CCc1c[nH]c2cc([C](F)F)ccc12 + [F]; 119.7
- C-H: [CH2]Cc1c[nH]c2cc(C(F)(F)F)ccc12 + [H]; 101.4
- C-H: C[CH]c1c[nH]c2cc(C(F)(F)F)ccc12 + [H]; 87.2
- C-H: CCc1[c][nH]c2cc(C(F)(F)F)ccc12 + [H]; 119.1
- N-H: CCC1=C[N]c2cc(C(F)(F)F)ccc21 + [H]; 91.5
- C-H: CCc1c[nH]c2[c]c(C(F)(F)F)ccc12 + [H]; 114.8
- C-H: CCc1c[nH]c2cc(C(F)(F)F)[c]cc12 + [H]; 114.3
- C-H: CCc1c[nH]c2cc(C(F)(F)F)c[c]c12 + [H]; 113.3

CCc1c[nH]c2cc(C(N)=O)ccc12:

- C-C: [CH3] + [CH2]c1c[nH]c2cc(C(N)=O)ccc12; 77.2
- C-C: [CH2]C + NC(=O)c1ccc2[c]c[nH]c2c1; 109.5
- C-C: CCc1c[nH]c2c[c]ccc12 + N[C]=O; 102.0
- C-N: CCc1c[nH]c2cc([C]=O)ccc12 + [NH2]; 97.3
- C-H: [CH2]Cc1c[nH]c2cc(C(N)=O)ccc12 + [H]; 101.4
- C-H: C[CH]c1c[nH]c2cc(C(N)=O)ccc12 + [H]; 87.1
- C-H: CCc1[c][nH]c2cc(C(N)=O)ccc12 + [H]; 119.0
- N-H: CCC1=C[N]c2cc(C(N)=O)ccc21 + [H]; 91.0
- C-H: CCc1c[nH]c2[c]c(C(N)=O)ccc12 + [H]; 112.4
- N-H: CCc1c[nH]c2cc(C([NH])=O)ccc12 + [H]; 110.0
- C-H: CCc1c[nH]c2cc(C(N)=O)[c]cc12 + [H]; 111.0
- C-H: CCc1c[nH]c2cc(C(N)=O)c[c]c12 + [H]; 113.0

CCc1c[nH]c2cc(C)ccc12:

- C-C: [CH3] + [CH2]c1c[nH]c2cc(C)ccc12; 76.7
- C-C: [CH2]C + Cc1ccc2[c]c[nH]c2c1; 109.2
- C-C: CCc1c[nH]c2c[c]ccc12 + [CH3]; 103.1
- C-H: [CH2]Cc1c[nH]c2cc(C)ccc12 + [H]; 101.4
- C-H: C[CH]c1c[nH]c2cc(C)ccc12 + [H]; 86.7
- C-H: CCc1[c][nH]c2cc(C)ccc12 + [H]; 119.1
- N-H: CCC1=C[N]c2cc(C)ccc21 + [H]; 89.3
- C-H: CCc1c[nH]c2[c]c(C)ccc12 + [H]; 113.3
- C-H: [CH2]c1ccc2c(CC)c[nH]c2c1 + [H]; 88.5
- C-H: CCc1c[nH]c2cc(C)[c]cc12 + [H]; 112.8
- C-H: CCc1c[nH]c2cc(C)c[c]c12 + [H]; 112.6

CCc1c[nH]c2cc(C3CC3)ccc12:

- C-C: [CH3] + [CH2]c1c[nH]c2cc(C3CC3)ccc12; 76.7
- C-C: [CH2]C + [c]1c[nH]c2cc(C3CC3)ccc12; 109.2
- C-C: CCc1c[nH]c2c[c]ccc12 + [CH]1CC1; 112.4
- C-H: [CH2]Cc1c[nH]c2cc(C3CC3)ccc12 + [H]; 101.4
- C-H: C[CH]c1c[nH]c2cc(C3CC3)ccc12 + [H]; 87.5
- C-H: CCc1[c][nH]c2cc(C3CC3)ccc12 + [H]; 119.1
- N-H: CCC1=C[N]c2cc(C3CC3)ccc21 + [H]; 88.6
- C-H: CCc1c[nH]c2[c]c(C3CC3)ccc12 + [H]; 113.1
- C-H: CCc1c[nH]c2cc([C]3CC3)ccc12 + [H]; 96.7
- C-H: CCc1c[nH]c2cc(C3[CH]C3)ccc12 + [H]; 108.1
- C-H: CCc1c[nH]c2cc(C3CC3)[c]cc12 + [H]; 112.3
- C-H: CCc1c[nH]c2cc(C3CC3)c[c]c12 + [H]; 112.6

CCc1c[nH]c2cc(CO)ccc12:

- C-C: [CH3] + [CH2]c1c[nH]c2cc(CO)ccc12; 76.8
- C-C: [CH2]C + OCc1ccc2[c]c[nH]c2c1; 109.3
- C-C: CCc1c[nH]c2c[c]ccc12 + [CH2]O; 99.5
- C-O: [CH2]c1ccc2c(CC)c[nH]c2c1 + [OH]; 80.7
- C-H: [CH2]Cc1c[nH]c2cc(CO)ccc12 + [H]; 101.4
- C-H: C[CH]c1c[nH]c2cc(CO)ccc12 + [H]; 88.1
- C-H: CCc1[c][nH]c2cc(CO)ccc12 + [H]; 118.9
- N-H: CCC1=C[N]c2cc(CO)ccc21 + [H]; 89.9
- C-H: CCc1c[nH]c2[c]c(CO)ccc12 + [H]; 113.4
- C-H: CCc1c[nH]c2cc([CH]O)ccc12 + [H]; 82.9
- O-H: CCc1c[nH]c2cc(C[O])ccc12 + [H]; 104.5
- C-H: CCc1c[nH]c2cc(CO)[c]cc12 + [H]; 113.0
- C-H: CCc1c[nH]c2cc(CO)c[c]c12 + [H]; 112.7

CCc1c[nH]c2cc(Cl)ccc12:

- C-C: [CH3] + [CH2]c1c[nH]c2cc(Cl)ccc12; 77.0
- C-C: [CH2]C + Clc1ccc2[c]c[nH]c2c1; 109.6
- C-Cl: CCc1c[nH]c2c[c]ccc12 + [Cl]; 97.3
- C-H: [CH2]Cc1c[nH]c2cc(Cl)ccc12 + [H]; 101.4
- C-H: C[CH]c1c[nH]c2cc(Cl)ccc12 + [H]; 87.0
- C-H: CCc1[c][nH]c2cc(Cl)ccc12 + [H]; 119.3
- N-H: CCC1=C[N]c2cc(Cl)ccc21 + [H]; 90.0
- C-H: CCc1c[nH]c2[c]c(Cl)ccc12 + [H]; 115.1
- C-H: CCc1c[nH]c2cc(Cl)[c]cc12 + [H]; 114.7
- C-H: CCc1c[nH]c2cc(Cl)c[c]c12 + [H]; 113.0

CCc1c[nH]c2cc(N(C)C)ccc12:

- C-C: [CH3] + [CH2]c1c[nH]c2cc(N(C)C)ccc12; 76.7
- C-C: [CH2]C + CN(C)c1ccc2[c]c[nH]c2c1; 109.2
- C-N: CCc1c[nH]c2c[c]ccc12 + C[N]C; 93.6
- C-N: CCc1c[nH]c2cc([N]C)ccc12 + [CH3]; 66.7
- C-H: [CH2]Cc1c[nH]c2cc(N(C)C)ccc12 + [H]; 101.4
- C-H: C[CH]c1c[nH]c2cc(N(C)C)ccc12 + [H]; 86.9
- C-H: CCc1[c][nH]c2cc(N(C)C)ccc12 + [H]; 119.1
- N-H: CCC1=C[N]c2cc(N(C)C)ccc21 + [H]; 85.8
- C-H: CCc1c[nH]c2[c]c(N(C)C)ccc12 + [H]; 112.7
- C-H: [CH2]N(C)c1ccc2c(CC)c[nH]c2c1 + [H]; 89.9
- C-H: CCc1c[nH]c2cc(N(C)C)[c]cc12 + [H]; 111.5
- C-H: CCc1c[nH]c2cc(N(C)C)c[c]c12 + [H]; 112.4

CCc1c[nH]c2cc(N)ccc12:

- C-C: [CH3] + [CH2]c1c[nH]c2cc(N)ccc12; 76.4
- C-C: [CH2]C + Nc1ccc2[c]c[nH]c2c1; 109.1
- C-N: CCc1c[nH]c2c[c]ccc12 + [NH2]; 103.0
- C-H: [CH2]Cc1c[nH]c2cc(N)ccc12 + [H]; 101.4
- C-H: C[CH]c1c[nH]c2cc(N)ccc12 + [H]; 86.6
- C-H: CCc1[c][nH]c2cc(N)ccc12 + [H]; 119.0
- N-H: CCC1=C[N]c2cc(N)ccc21 + [H]; 86.3
- C-H: CCc1c[nH]c2[c]c(N)ccc12 + [H]; 114.1
- N-H: CCc1c[nH]c2cc([NH])ccc12 + [H]; 87.1
- C-H: CCc1c[nH]c2cc(N)[c]cc12 + [H]; 113.5
- C-H: CCc1c[nH]c2cc(N)c[c]c12 + [H]; 112.7